# Computed enthalpies of isomers (gas phase, 298.15 K)

## C18H29NOS (±0.013 eV)

| isomer | enthalpy above the lowest of these (eV) |
| --- | --- |
| C#C[C@H]1CCC[C@@H]1C[C@H]1SCCC[C@H]1NC(=O)CC(C)C | 0.000 |
| C#C[C@H]1CCC[C@@H]1C[C@H]1SCCC[C@@H]1NC(=O)CC(C)C | 0.087 |
| C#C[C@H]1CCC[C@H]1C[C@H]1SCCC[C@@H]1NC(=O)CC(C)C | 0.149 |
| C#C[C@H]1CCC[C@H]1C[C@@H]1SCCC[C@H]1NC(=O)CC(C)C | 0.051 |

## C6H8N2O3 (±0.009 eV)

| isomer | enthalpy above the lowest of these (eV) |
| --- | --- |
| COC(=O)C/C(CC#N)=N\O | 0.035 |
| COC(=O)C/C(CC#N)=N/O | 0.000 |

## C7H12O2S (±0.009 eV)

| isomer | enthalpy above the lowest of these (eV) |
| --- | --- |
| CC(=O)O[C@H]1CCC[C@@H]1S | 0.000 |
| CC(=O)O[C@H]1CCC[C@H]1S | 0.024 |

## C11H11NO2 (±0.01 eV)

| isomer | enthalpy above the lowest of these (eV) |
| --- | --- |
| C=C/C=C(/Oc1ccccc1)C(N)=O | 0.085 |
| C=C/C=C(\Oc1ccccc1)C(N)=O | 0.000 |

## C6H9NO5 (±0.02 eV)

| isomer | enthalpy above the lowest of these (eV) |
| --- | --- |
| CC(=O)OCOC(=O)NCC=O | 0.000 |
| CC(=O)O[C@H](N)C(=O)OCC=O | 0.372 |
| COC(=O)[C@H](CC=O)C[N+](=O)[O-] | 3.170 |
| O=C(C[C@H]1CO1)C[C@H](O)[N+](=O)[O-] | 4.408 |

## C17H20F2N2OS (±0.014 eV)

| isomer | enthalpy above the lowest of these (eV) |
| --- | --- |
| O/N=C/c1ccc(/C=C/[C@]23CNC[C@@H]2C[C@@H](S)C3)cc1C(F)F | 0.515 |
| O/N=C/c1ccc(/C=C/[C@]23CNC[C@H]2C[C@H](S)C3)cc1C(F)F | 0.000 |
| O/N=C\c1ccc(/C=C/[C@]23CNC[C@H]2C[C@H](S)C3)cc1C(F)F | 0.141 |
| O/N=C/c1ccc(/C=C\[C@]23CNC[C@@H]2C[C@H](S)C3)cc1C(F)F | 0.673 |

## C12H16N2OS (±0.011 eV)

| isomer | enthalpy above the lowest of these (eV) |
| --- | --- |
| O=C(Nc1ccncc1)[C@H]1CCCC[C@@H]1S | 0.077 |
| O=C(Nc1ccncc1)[C@H]1CCCC[C@H]1S | 0.000 |

## C8H8BrN (±0.02 eV)

| isomer | enthalpy above the lowest of these (eV) |
| --- | --- |
| Brc1ccncc1C1CC1 | 0.230 |
| Brc1ccnc(C2CC2)c1 | 0.132 |
| Brc1cc(C2CC2)ccn1 | 0.120 |
| Brc1ccc(C2CC2)cn1 | 0.170 |
| Brc1ncccc1C1CC1 | 0.182 |
| Brc1cnccc1C1CC1 | 0.227 |
| Brc1cccc(C2CC2)n1 | 0.000 |
| Brc1ccc(C2CC2)nc1 | 0.094 |